# Calculated electron affinities of radicals (isolated molecules, 298.15 K, machine-learned potential, ±0.02 eV)

radical: anion | electron affinity (eV)
- [O]C(=O)c1nc(C=O)co1: O=Cc1coc(C(=O)[O-])n1 | 4.257